# Dumbbell cut from calcium oxide, Ca14O14, computed

Root-mean-square spreads of the atoms along three axes (Å): as cut 4.8 × 1.4 × 1.2, relaxed 3.2 × 1.7 × 1.3

Energy released: 11.7 eV, ±2%

* * *

# Pyramid cut from calcium oxide, Ca23O23, heated, 1.5 ps at each temperature

temperature (K)  bonds left from before heating  pieces  outcome
300              100%                            1       holds its shape
700              100%                            1       holds its shape
1100             90%                             1       bends but holds
1600             88%                             1       bends but holds
2200             67%                             1       loses its order

* * *

# Pyramid cut from table salt, Na13Cl13, heated, 1.5 ps at each temperature

temperature (K): 300, 700, 1100, 1600, 2200
bonds left from before heating: 100%, 88%, 66%, 42%, 38%
pieces: 1, 1, 1, 1, 1
outcome: holds its shape, bends but holds, loses its order, loses its order, loses its order

Relaxed (Å):
Cl (-2.41, -2.41, 2.12); Na (-2.92, -2.92, 4.56); Na (-2.56, 0.10, 2.93); Cl (-3.22, -0.51, 5.60); Cl (-2.55, 2.69, 3.33); Na (-1.41, 1.62, 5.60); Na (-1.55, 5.11, 3.91); Na (0.09, -2.56, 2.92); Cl (-0.51, -3.22, 5.60); Cl (0.18, 0.18, 3.50); Na (-1.41, -1.41, 7.27); Cl (0.40, 0.39, 7.24); Na (0.18, 2.88, 2.84); Cl (0.07, 3.82, 5.56); Cl (0.09, 5.38, 1.93); Cl (2.69, -2.55, 3.32); Na (1.62, -1.42, 5.60); Na (2.87, 0.18, 2.84); Cl (3.82, 0.07, 5.55); Cl (2.83, 2.83, 3.15); Na (2.12, 2.12, 5.80); Na (2.70, 5.26, 1.87); Na (5.10, -1.55, 3.90); Cl (5.38, 0.10, 1.93); Na (5.25, 2.71, 1.87); Cl (5.07, 5.08, 1.00)